## Reaction energies (calculated, gas phase, 298.15 K, ±3 kJ/mol)

reaction: ΔH (kJ/mol) | ΔG (kJ/mol)
- COC=Cc1ccc(C#N)cc1 + hydrogen bromide (Br) -> COCC(Br)c1ccc(C#N)cc1: -41 | 3
- O=[N+]([O-])CCC(CBr)c1ccccc1 + chlorine (ClCl) -> O=[N+]([O-])CCC(CBr)c1ccccc1Cl + hydrogen chloride (Cl): -120 | -115